Calculated isomers of C6H4F2N2S (isolated molecules, 298.15 K, from a machine-learned potential, ±0.5 kcal/mol)

isomer              enthalpy above the lowest of these (kcal/mol)
Cc1nsc(C(F)F)c1C#N  0.0
N#CCc1cnsc1C(F)F    5.2
C#Cc1nnc(CC(F)F)s1  45.6